Calculated forces (eV/Å, ±0.009) and positions (Å), a distorted molecule. Atoms in the order of the SMILES, hydrogens last

**COC/N=C/CC(C)=O**

Energy above the relaxed shape: 0.375 eV

atom  Fx (eV/Å)  Fy (eV/Å)  Fz (eV/Å)  x (Å)   y (Å)   z (Å)
C1    0.187      -0.952     1.081      0.560   3.347   1.749
O2    0.244      -0.577     -1.205     0.917   2.103   2.368
C3    1.620      0.889      2.179      1.361   1.142   1.373
N4    -0.969     -1.518     -0.708     0.310   0.701   0.569
C5    -2.212     1.864      -1.031     0.226   -0.571  0.425
C6    2.385      -1.880     0.402      -0.904  -1.132  -0.427
C7    -1.607     0.709      0.256      -0.299  -2.066  -1.530
C8    2.738      0.806      -1.058     -1.363  -2.644  -2.491
O9    -0.054     -0.160     -0.138     0.883   -2.282  -1.601
H10   -0.763     -0.105     -0.674     -0.220  3.204   1.044
H11   -0.063     0.268      0.187      0.225   3.986   2.548
H12   0.731      0.489      -0.413     1.414   3.760   1.265
H13   -0.466     0.679      -0.524     1.858   0.328   1.975
H14   -0.165     -0.025     0.186      2.123   1.613   0.728
H15   0.964      -0.955     0.621      0.884   -1.242  0.894
H16   -0.782     1.253      -0.711     -1.489  -0.374  -0.844
H17   -0.049     -0.041     0.201      -1.561  -1.771  0.163
H18   -0.040     0.089      0.109      -1.825  -1.826  -3.042
H19   -1.075     -0.932     0.755      -2.104  -3.157  -1.963
H20   -0.625     0.098      0.485      -0.808  -3.266  -3.222